Molecules relaxed and distorted: calculated positions (Å); atoms in the order of the SMILES, hydrogens last

**CC(=O)/C=C\[C@@H]1C[C@@H]1[Si](C)(C)C**

Relaxed:
30
positions
C 1.962 -4.332 0.516
C 1.882 -2.856 0.210
O 2.599 -2.347 -0.632
C 0.883 -2.103 1.000
C 0.691 -0.772 0.976
C 1.422 0.232 0.204
C 1.469 1.641 0.738
C 0.643 1.360 -0.486
Si -1.214 1.514 -0.569
C -1.583 3.052 -1.565
C -1.988 1.709 1.125
C -1.926 0.016 -1.426
H 2.247 -4.477 1.559
H 2.691 -4.805 -0.135
H 0.985 -4.796 0.381
H 0.260 -2.694 1.660
H -0.089 -0.382 1.623
H 2.285 -0.125 -0.331
H 2.399 2.178 0.625
H 0.946 1.830 1.665
H 1.127 1.653 -1.413
H -1.166 3.940 -1.087
H -1.154 2.981 -2.566
H -2.658 3.202 -1.673
H -1.943 0.799 1.723
H -1.514 2.512 1.691
H -3.042 1.969 1.008
H -3.011 0.094 -1.527
H -1.504 -0.095 -2.425
H -1.701 -0.894 -0.869

1167 meV higher:
30
positions
C 1.962 -4.332 0.516
C 1.882 -2.856 0.210
O 2.599 -2.347 -0.632
C 0.883 -2.103 1.000
C 0.691 -0.772 0.976
C 1.422 0.232 0.204
C 1.283 1.534 0.761
C 0.643 1.360 -0.486
Si -1.214 1.514 -0.569
C -1.583 3.052 -1.565
C -1.988 1.709 1.125
C -1.926 0.016 -1.426
H 2.247 -4.477 1.559
H 2.691 -4.805 -0.135
H 0.985 -4.796 0.381
H 0.260 -2.694 1.660
H -0.089 -0.382 1.623
H 2.285 -0.125 -0.331
H 2.399 2.178 0.625
H 0.946 1.830 1.665
H 1.127 1.653 -1.413
H -1.166 3.940 -1.087
H -1.154 2.981 -2.566
H -2.658 3.202 -1.673
H -1.943 0.799 1.723
H -1.514 2.512 1.691
H -3.042 1.969 1.008
H -3.011 0.094 -1.527
H -1.504 -0.095 -2.425
H -1.701 -0.894 -0.869

**OB(O)[C@@H](Cl)Cc1ccc(F)cc1**

Relaxed:
22
positions
O -0.877 2.365 3.425
B -0.102 1.377 2.932
O 1.046 1.106 3.613
C -0.467 0.564 1.606
Cl -2.116 1.009 1.030
C 0.545 0.786 0.478
C 0.323 -0.098 -0.719
C -0.317 0.382 -1.859
C -0.552 -0.445 -2.952
C -0.138 -1.762 -2.883
F -0.358 -2.568 -3.933
C 0.501 -2.277 -1.770
C 0.727 -1.432 -0.690
H -1.675 2.476 2.901
H 1.564 0.394 3.242
H -0.530 -0.504 1.821
H 1.542 0.594 0.885
H 0.522 1.835 0.182
H -0.640 1.414 -1.894
H -1.047 -0.085 -3.842
H 0.815 -3.310 -1.761
H 1.232 -1.821 0.186

3357 meV higher:
22
positions
O -0.970 2.283 3.490
B -0.066 1.339 2.968
O 1.093 1.097 3.679
C -0.397 0.518 1.819
Cl -2.222 1.008 1.004
C 0.520 0.864 0.403
C 0.280 -0.119 -0.684
C -0.318 0.250 -1.831
C -0.592 -0.430 -2.956
C -0.119 -1.783 -2.848
F -0.275 -2.537 -3.926
C 0.451 -2.255 -1.716
C 0.657 -1.489 -0.753
H -1.786 2.453 2.966
H 1.536 0.354 3.380
H -0.564 -0.426 1.896
H 1.648 0.646 0.923
H 0.451 1.882 0.111
H -0.537 1.307 -1.931
H -1.060 -0.195 -3.849
H 0.855 -3.233 -1.744
H 1.164 -1.836 0.157